Computed bond lengths and angles (gas phase, atoms numbered as in the SMILES, hydrogens last)

C=CCCc1cccc(C)c1:

bond: length (Å)
- C1=C2: 1.332
- C2-C3: 1.495
- C3-C4: 1.535
- C4-C5: 1.503
- C5:C6: 1.394
- C6:C7: 1.390
- C7:C8: 1.390
- C8:C9: 1.394
- C9-C10: 1.503
- C9:C11: 1.394
- C11:C5: 1.394

angle: value (degrees)
- C1-C2-C3: 124.5
- C2-C3-C4: 111.8
- C3-C4-C5: 112.1
- C4-C5-C6: 120.7
- C4-C5-C11: 120.6
- C6-C5-C11: 118.6
- C5-C6-C7: 120.3
- C6-C7-C8: 120.2
- C7-C8-C9: 120.5
- C8-C9-C10: 120.8
- C8-C9-C11: 118.5
- C10-C9-C11: 120.7
- C9-C11-C5: 121.8

Nc1c(/C=N/O)noc1O:

bond: length (Å)
- N1-C2: 1.416
- C2:C3: 1.424
- C3-C4: 1.452
- C4=N5: 1.278
- N5-O6: 1.393
- C3:N7: 1.316
- N7:O8: 1.407
- O8:C9: 1.327
- C9-O10: 1.325
- C9:C2: 1.358

angle: value (degrees)
- N1-C2-C3: 134.7
- N1-C2-C9: 123.1
- C3-C2-C9: 102.3
- C2-C3-C4: 130.2
- C2-C3-N7: 112.1
- C4-C3-N7: 117.7
- C3-C4-N5: 119.1
- C4-N5-O6: 110.2
- C3-N7-O8: 105.5
- N7-O8-C9: 107.9
- O8-C9-O10: 116.5
- O8-C9-C2: 112.2
- O10-C9-C2: 131.2

Nc1c(/C=N\O)noc1O:

bond: length (Å)
- N1-C2: 1.414
- C2:C3: 1.425
- C3-C4: 1.465
- C4=N5: 1.277
- N5-O6: 1.400
- C3:N7: 1.318
- N7:O8: 1.403
- O8:C9: 1.325
- C9-O10: 1.326
- C9:C2: 1.359

angle: value (degrees)
- N1-C2-C3: 135.5
- N1-C2-C9: 122.2
- C3-C2-C9: 102.2
- C2-C3-C4: 132.7
- C2-C3-N7: 111.8
- C4-C3-N7: 115.4
- C3-C4-N5: 129.1
- C4-N5-O6: 112.7
- C3-N7-O8: 105.8
- N7-O8-C9: 107.9
- O8-C9-O10: 116.7
- O8-C9-C2: 112.3
- O10-C9-C2: 131.0

CP(C)(=O)c1cccc(CN)c1:

bond: length (Å)
- C1-P2: 1.801
- P2-C3: 1.801
- P2=O4: 1.476
- P2-C5: 1.804
- C5:C6: 1.394
- C6:C7: 1.390
- C7:C8: 1.390
- C8:C9: 1.394
- C9-C10: 1.508
- C10-N11: 1.461
- C9:C12: 1.392
- C12:C5: 1.396

angle: value (degrees)
- C1-P2-C3: 104.6
- C1-P2-O4: 114.1
- C1-P2-C5: 104.9
- C3-P2-O4: 114.2
- C3-P2-C5: 105.2
- O4-P2-C5: 112.8
- P2-C5-C6: 117.8
- P2-C5-C12: 122.3
- C6-C5-C12: 119.9
- C5-C6-C7: 119.6
- C6-C7-C8: 120.1
- C7-C8-C9: 120.9
- C8-C9-C10: 120.5
- C8-C9-C12: 118.8